Computed bonds broken and formed (isolated molecules, 298.15 K, bond dissociation enthalpies in kJ/mol, from a machine-learned potential, ±2 kJ/mol):

CCCC(C)CS(C)(=O)=O + chloromethane (CCl) -> CCC(C)CS(C)(=O)=O + chloroethane (CCCl)
Broken: C-C in CCCC(C)CS(C)(=O)=O 371, C-Cl in chloromethane (CCl) 350
Formed: C-C in CCC(C)CS(C)(=O)=O 374, C-Cl in chloroethane (CCCl) 354
ΔH = 721 - 728 = -7 kJ/mol

O=CN1CC1 + ammonia (N) -> NN1CC1 + formaldehyde (C=O)
Broken: N-C in O=CN1CC1 350, N-H in ammonia (N) 449
Formed: N-N in NN1CC1 256, C-H in formaldehyde (C=O) 368
ΔH = 799 - 624 = 175 kJ/mol